**Computed conformers (gas phase, atoms numbered as in the SMILES, hydrogens last, machine-learned potential, ±0.4 kJ/mol)**

C[Si](C)(C)[C@H]1CC[C@H](NS(=O)(=O)c2nc3ccncc3[nH]2)C1:

conformer	shape	ΔE (kJ/mol)
1	C1-Si2-C5-C6 -58°; C7-C8-N9-S10 -178°; C8-N9-S10-O11 -34°; N9-S10-C13-N14 53°	0.00
2	C1-Si2-C5-C6 176°; C7-C8-N9-S10 152°; C8-N9-S10-O11 173°; N9-S10-C13-N14 64°	1.85
3	C1-Si2-C5-C6 -177°; C7-C8-N9-S10 72°; C8-N9-S10-O11 37°; N9-S10-C13-N14 -50°	5.28
4	C1-Si2-C5-C6 62°; C7-C8-N9-S10 137°; C8-N9-S10-O11 177°; N9-S10-C13-N14 50°	6.95
5	C1-Si2-C5-C6 -178°; C7-C8-N9-S10 79°; C8-N9-S10-O11 178°; N9-S10-C13-N14 -55°	8.63

C[Si](C)(C)[C@H]1CC[C@@H](NS(=O)(=O)c2nc3ccncc3[nH]2)C1:

conformer	shape	ΔE (kJ/mol)
1	C1-Si2-C5-C6 65°; C7-C8-N9-S10 -159°; C8-N9-S10-O11 175°; N9-S10-C13-N14 -63°	0.00
2	C1-Si2-C5-C6 -59°; C7-C8-N9-S10 -172°; C8-N9-S10-O11 180°; N9-S10-C13-N14 -53°	1.25
3	C1-Si2-C5-C6 -66°; C7-C8-N9-S10 -164°; C8-N9-S10-O11 -51°; N9-S10-C13-N14 47°	3.87
4	C1-Si2-C5-C6 56°; C7-C8-N9-S10 -81°; C8-N9-S10-O11 -45°; N9-S10-C13-N14 56°	4.58
5	C1-Si2-C5-C6 55°; C7-C8-N9-S10 -158°; C8-N9-S10-O11 -50°; N9-S10-C13-N14 45°	5.97

CS(=O)(=O)CC(=O)N[C@H]1Cc2[nH]nc(F)c2S1:

conformer	shape	ΔE (kJ/mol)
1	C1-S2-C5-C6 73°; S2-C5-C6-O7 -77°; C5-C6-N8-C9 -165°; C6-N8-C9-C10 75°	0.00
2	C1-S2-C5-C6 -67°; S2-C5-C6-O7 83°; C5-C6-N8-C9 171°; C6-N8-C9-C10 77°	4.80
3	C1-S2-C5-C6 173°; S2-C5-C6-O7 -126°; C5-C6-N8-C9 -172°; C6-N8-C9-C10 74°; hydrogen bond N8-H···O4 2.14 Å	5.00

C[C@H](c1ccccc1)[C@H]1SCCCC[C@H]2CCCCCS[C@H]21:

conformer	shape	ΔE (kJ/mol)
1	C1-C2-C3-C4 158°; C1-C2-C9-S10 -63°	0.00
2	C1-C2-C3-C4 -65°; C1-C2-C9-S10 55°	0.83
3	C1-C2-C3-C4 123°; C1-C2-C9-S10 -171°	1.39
4	C1-C2-C3-C4 -17°; C1-C2-C9-S10 -62°	1.99
5	C1-C2-C3-C4 -58°; C1-C2-C9-S10 -175°	3.40

C[C@H](c1ccccc1)[C@H]1SCCCC[C@H]2CCCCCS[C@@H]21:

conformer	shape	ΔE (kJ/mol)
1	C1-C2-C3-C4 147°; C1-C2-C9-S10 69°	0.00
2	C1-C2-C3-C4 -34°; C1-C2-C9-S10 77°	1.39
3	C1-C2-C3-C4 -32°; C1-C2-C9-S10 69°	2.94
4	C1-C2-C3-C4 -91°; C1-C2-C9-S10 49°	4.50

C[C@H](c1ccccc1)[C@H]1SCCCC[C@@H]2CCCCCS[C@H]21:

conformer	shape	ΔE (kJ/mol)
1	C1-C2-C3-C4 -62°; C1-C2-C9-S10 -175°	0.00
2	C1-C2-C3-C4 -59°; C1-C2-C9-S10 -174°	0.83
3	C1-C2-C3-C4 -26°; C1-C2-C9-S10 -49°	7.59
4	C1-C2-C3-C4 -60°; C1-C2-C9-S10 65°	13.54
5	C1-C2-C3-C4 110°; C1-C2-C9-S10 169°	14.63